Electron affinities of radicals (computed, gas phase, 298.15 K, ±0.5 kcal/mol):

radical	anion	electron affinity (kcal/mol)
CC(=O)[CH]c1cc(CCO)[nH]n1	CC(=O)[CH-]c1cc(CCO)[nH]n1	36.7
CC(=O)[CH]c1cc(C2CC2)[nH]n1	CC(=O)[CH-]c1cc(C2CC2)[nH]n1	41.7
[CH2]C(=O)Cc1cc(C2CC2)[nH]n1	[CH2-]C(=O)Cc1cc(C2CC2)[nH]n1	43.7
[CH2]C(=O)Cc1cc(CCO)[nH]n1	[CH2-]C(=O)Cc1cc(CCO)[nH]n1	45.0
CC(=O)[CH]c1cc(C)n[nH]1	CC(=O)[CH-]c1cc(C)n[nH]1	51.4
CC(=O)[CH]c1cc(C(C)(C)C)n[nH]1	CC(=O)[CH-]c1cc(C(C)(C)C)n[nH]1	52.0
[CH2]C(=O)Cc1cc(C)n[nH]1	[CH2-]C(=O)Cc1cc(C)n[nH]1	57.5
[CH2]C(=O)Cc1cc(C(C)(C)C)n[nH]1	[CH2-]C(=O)Cc1cc(C(C)(C)C)n[nH]1	58.5
CC#CC1=CC=N[N]1	CC#Cc1ccn[n-]1	67.8
CC(=O)CC1=N[N]C(C2CC2)=C1	CC(=O)Cc1cc(C2CC2)[n-]n1	68.4
CC(=O)CC1=CC(C)=N[N]1	CC(=O)Cc1cc(C)n[n-]1	69.8
CC(=O)CC1=CC(C(C)(C)C)=N[N]1	CC(=O)Cc1cc(C(C)(C)C)n[n-]1	71.5
CC#CC1=N[N]C(Cl)=C1	CC#Cc1cc(Cl)[n-]n1	74.3
CC(=O)CC1=N[N]C(CCO)=C1	CC(=O)Cc1cc(CCO)[n-]n1	77.3